**Reaction enthalpies from bond strengths, computed (gas phase, 298.15 K, bond dissociation enthalpies in kJ/mol, ±2 kJ/mol)**

CCC=CCCCl + ammonia, N -> NCl + CCC=CCC
Broken: Cl-C in CCC=CCCCl 356, N-H in ammonia, N 449
Formed: Cl-N in NCl 256, C-H in CCC=CCC 425
ΔH = 805 - 681 = 124 kJ/mol

OC=C(O)CC(F)F + chloromethane, CCl -> CCC(O)=CO + FC(F)Cl
Broken: C-C in OC=C(O)CC(F)F 335, C-Cl in chloromethane, CCl 350
Formed: C-C in CCC(O)=CO 308, C-Cl in FC(F)Cl 361
ΔH = 685 - 669 = 16 kJ/mol

CSCCCCCCN + hydrogen bromide, Br -> NCCCCCCBr + methanethiol, CS
Broken: C-S in CSCCCCCCN 306, Br-H in hydrogen bromide, Br 365
Formed: C-Br in NCCCCCCBr 301, S-H in methanethiol, CS 360
ΔH = 671 - 661 = 10 kJ/mol

OCC1COC(CO)C1 + hydrogen peroxide, OO -> OCO + OCC1COC(O)C1
Broken: C-C in OCC1COC(CO)C1 356, O-O in hydrogen peroxide, OO 210
Formed: C-O in OCO 413, C-O in OCC1COC(O)C1 418
ΔH = 566 - 831 = -265 kJ/mol

CC(Cl)C[N+](=O)[O-] + methane, C -> CC(Cl)C(C)[N+](=O)[O-] + hydrogen, [H][H]
Broken: C-H in CC(Cl)C[N+](=O)[O-] 411, C-H in methane, C 438
Formed: C-C in CC(Cl)C(C)[N+](=O)[O-] 376, H-H in hydrogen, [H][H] 435
ΔH = 849 - 811 = 38 kJ/mol

CC(=O)C(=N)CC1CO1 + chloromethane, CCl -> methyloxirane, CC1CO1 + CC(=O)C(=N)CCl
Broken: C-C in CC(=O)C(=N)CC1CO1 363, C-Cl in chloromethane, CCl 350
Formed: C-C in methyloxirane, CC1CO1 405, C-Cl in CC(=O)C(=N)CCl 312
ΔH = 713 - 717 = -4 kJ/mol

Cc1ccc(O)cc1 + hydrogen peroxide, OO -> Cc1ccc(O)c(O)c1 + water, O
Broken: C-H in Cc1ccc(O)cc1 473, O-O in hydrogen peroxide, OO 210
Formed: C-O in Cc1ccc(O)c(O)c1 470, H-O in water, O 496
ΔH = 683 - 966 = -283 kJ/mol